# Calculated enthalpies of isomers (gas phase, 298.15 K)

## C15H18O (±0.3 kcal/mol)

isomer                            relative enthalpy (kcal/mol)
C=CC[C@@H]1CCC=C[C@@H]1Oc1ccccc1  0.7
C=CC[C@@H]1CCC=C[C@H]1Oc1ccccc1   0.0

## C8H8N2O2S (±0.2 kcal/mol)

isomer                         relative enthalpy (kcal/mol)
O=[N+]([O-])c1ccc(C/N=C/S)cc1  0.0
O=[N+]([O-])c1ccc(C/N=C\S)cc1  0.3

## C9H16N2O3 (±0.6 kcal/mol)

isomer                                             relative enthalpy (kcal/mol)
CCO[C@@]12CC[C@]1(C(N)=O)C[C@H](O)N2               6.5
CN1C[C@@H](O)C[C@@H]2CC[C@H]([N+](=O)[O-])[C@H]21  64.7
CO[C@@]1(C(N)=O)[C@@H](NO)C[C@@H]2CC[C@@H]21       50.6
CN[C@@]12CCO[C@@H]1NCC[C@@H]2C(=O)O                0.0
CN[C@@]1(C)CC[C@@H]([N+](=O)[O-])C[C@H]1C=O        66.4

## C18H24N6 (±1 kcal/mol)

isomer                                                relative enthalpy (kcal/mol)
C=C([C@@H](C)c1cnn[nH]1)[C@@]1(C/N=N/c2ccccc2)CCCNC1  26.6
C=CN(C)[C@@]1(C/C=N/c2ccccc2)c2nn[nH]c2C[C@@H]1N(C)C  36.2
C#C[C@@H]1CCCC[C@H]1CNc1nc(CNc2cnccn2)[nH]c1C         0.0

## C16H15FN2O (±0.9 kcal/mol)

isomer                                    relative enthalpy (kcal/mol)
C#Cc1c2c(c3cnccc3c1F)[C@@H](N)C[C@H]2CCO  25.7
O=C(CN1CCc2ccc(F)cc2C1)c1ccccn1           0.0

## C9H16N2S (±0.2 kcal/mol)

isomer                            relative enthalpy (kcal/mol)
C1C[C@@H]2CC[C@@H]3CSCN[C@]23N1   9.8
C1C[C@@H]2CC[C@@H]3CSCN[C@@]23N1  1.5
C1C[C@@H]2CC[C@H]3CSCN[C@]23N1    32.9
C1C[C@@H]2CC[C@H]3CSCN[C@@]23N1   0.0

## C10H6N4O2S (±0.7 kcal/mol)

isomer                         relative enthalpy (kcal/mol)
O=C(Nc1conn1)c1ccc2sncc2c1     0.0
O=C(Oc1nnns1)c1cccc2c[nH]cc12  0.0

## C7H7F3O3 (±0.6 kcal/mol)

isomer                           relative enthalpy (kcal/mol)
C#CCCC(=O)OCOC(F)(F)F            26.5
COC(=O)/C=C/C=C/OC(F)(F)F        10.9
CC(=O)O[C@@H](C=O)/C=C/C(F)(F)F  6.4
CC(=O)C(=O)CCC(=O)C(F)(F)F       2.8
CC(=O)/C=C/C(=O)OCC(F)(F)F       0.0